Relaxed molecules, calculated positions (Å). Atoms in the order of the SMILES, hydrogens last

C=C[C@@H](CN)O/C=C\COC

atom x y z
C1 0.587 -1.672 3.234
C2 -0.227 -0.875 2.543
C3 -0.413 -0.976 1.063
C4 -1.842 -1.308 0.688
N5 -1.944 -1.464 -0.758
O6 -0.136 0.281 0.426
C7 1.181 0.625 0.399
C8 1.638 1.619 -0.366
C9 0.792 2.427 -1.298
O10 1.069 2.140 -2.662
C11 0.580 0.874 -3.040
H12 1.172 -2.434 2.736
H13 0.686 -1.590 4.305
H14 -0.804 -0.107 3.046
H15 0.250 -1.739 0.646
H16 -2.106 -2.251 1.164
H17 -2.491 -0.528 1.103
H18 -2.891 -1.696 -1.021
H19 -1.715 -0.586 -1.206
H20 1.830 0.054 1.052
H21 2.697 1.829 -0.325
H22 -0.269 2.260 -1.090
H23 1.004 3.488 -1.180
H24 -0.512 0.838 -2.956
H25 0.862 0.716 -4.077
H26 1.002 0.075 -2.425

Double bonds: C1=C2, C7=C8

Angles: C1–C2–C3 123°, C2–C3–C4 112°, C2–C3–O6 111°, C4–C3–O6 105°, C3–C4–N5 110°, C3–O6–C7 115°, O6–C7–C8 122°, C7–C8–C9 124°, C8–C9–O10 112°, C9–O10–C11 112°

C=C[C@@H](O/C=C/[C@@H]1CO1)[C@H]1CO1

atom x y z
C1 -1.494 -2.376 2.422
C2 -0.963 -1.161 2.314
C3 -0.379 -0.626 1.045
O4 -1.028 0.621 0.818
C5 -0.945 1.172 -0.421
C6 -0.258 0.730 -1.476
C7 -0.302 1.464 -2.760
C8 0.396 2.739 -2.956
O9 -1.024 2.695 -2.781
C10 1.118 -0.454 1.179
C11 1.983 -1.627 1.245
O12 1.933 -0.823 0.063
H13 -1.889 -2.735 3.360
H14 -1.552 -3.040 1.569
H15 -0.924 -0.496 3.169
H16 -0.579 -1.313 0.216
H17 -1.543 2.070 -0.480
H18 0.364 -0.152 -1.438
H19 -0.460 0.856 -3.644
H20 0.723 3.032 -3.946
H21 0.941 3.156 -2.119
H22 1.428 0.457 1.680
H23 2.913 -1.578 1.795
H24 1.537 -2.609 1.145

Double bonds: C1=C2, C5=C6

Angles: C1–C2–C3 123°, C2–C3–O4 106°, C2–C3–C10 111°, O4–C3–C10 111°, C3–O4–C5 118°, O4–C5–C6 128°, C5–C6–C7 120°, C6–C7–C8 122°, C6–C7–O9 117°, C8–C7–O9 59°, C7–C8–O9 59°, C7–O9–C8 62°, C3–C10–C11 120°, C3–C10–O12 118°, C11–C10–O12 59°, C10–C11–O12 59°, C10–O12–C11 61°